Computed enthalpies of homolysis (gas phase, 298.15 K, ±0.5 kcal/mol):

CN(C)CP(=O)(O)O

bond	radicals formed	enthalpy of homolysis (kcal/mol)
O-P	CN(C)C[P](=O)O + hydroxyl radical ([OH])	119.7
O-H	CN(C)CP([O])(=O)O + hydrogen atom ([H])	93.8
C-H	[CH2]N(C)CP(=O)(O)O + hydrogen atom ([H])	91.9
C-H	CN(C)[CH]P(=O)(O)O + hydrogen atom ([H])	88.2
C-P	[CH2]N(C)C + O=[P](O)O	82.7
C-N	C[N]C + [CH2]P(=O)(O)O	78.6
C-N	methyl radical ([CH3]) + C[N]CP(=O)(O)O	78.6

COC(=O)CP(=O)(O)O

bond	radicals formed	enthalpy of homolysis (kcal/mol)
O-P	COC(=O)C[P](=O)O + hydroxyl radical ([OH])	122.0
O-H	COC(=O)CP([O])(=O)O + hydrogen atom ([H])	115.9
C-O	methoxy radical (C[O]) + O=[C]CP(=O)(O)O	103.2
C-H	[CH2]OC(=O)CP(=O)(O)O + hydrogen atom ([H])	100.5
C-H	COC(=O)[CH]P(=O)(O)O + hydrogen atom ([H])	97.8
C-C	CO[C]=O + [CH2]P(=O)(O)O	95.1
C-O	methyl radical ([CH3]) + [O]C(=O)CP(=O)(O)O	91.5
C-P	[CH2]C(=O)OC + O=[P](O)O	89.6

COCP(=O)(O)O

bond	radicals formed	enthalpy of homolysis (kcal/mol)
O-P	COC[P](=O)O + hydroxyl radical ([OH])	120.5
O-H	COCP([O])(=O)O + hydrogen atom ([H])	115.9
C-H	[CH2]OCP(=O)(O)O + hydrogen atom ([H])	97.6
C-H	CO[CH]P(=O)(O)O + hydrogen atom ([H])	92.7
C-P	[CH2]OC + O=[P](O)O	84.1
C-O	methyl radical ([CH3]) + [O]CP(=O)(O)O	83.0
C-O	methoxy radical (C[O]) + [CH2]P(=O)(O)O	81.1

CP(C)CP(=O)(O)O

bond	radicals formed	enthalpy of homolysis (kcal/mol)
O-P	CP(C)C[P](=O)O + hydroxyl radical ([OH])	120.1
O-H	CP(C)CP([O])(=O)O + hydrogen atom ([H])	115.6
C-H	[CH2]P(C)CP(=O)(O)O + hydrogen atom ([H])	97.8
C-H	CP(C)[CH]P(=O)(O)O + hydrogen atom ([H])	94.1
C-P	[CH2]P(C)C + O=[P](O)O	89.3
C-P	C[P]C + [CH2]P(=O)(O)O	75.7
C-P	methyl radical ([CH3]) + C[P]CP(=O)(O)O	74.3

N#CCCP(=O)(O)O

bond	radicals formed	enthalpy of homolysis (kcal/mol)
O-P	N#CCC[P](=O)O + hydroxyl radical ([OH])	122.3
C-C	[C]#N + [CH2]CP(=O)(O)O	119.7
O-H	N#CCCP([O])(=O)O + hydrogen atom ([H])	115.9
C-H	N#CC[CH]P(=O)(O)O + hydrogen atom ([H])	101.4
C-H	N#C[CH]CP(=O)(O)O + hydrogen atom ([H])	93.4
C-P	[CH2]CC#N + O=[P](O)O	92.6
C-C	[CH2]C#N + [CH2]P(=O)(O)O	82.9

N#CCP(=O)(O)O

bond	radicals formed	enthalpy of homolysis (kcal/mol)
O-P	N#CC[P](=O)O + hydroxyl radical ([OH])	121.9
C-C	[C]#N + [CH2]P(=O)(O)O	117.6
O-H	N#CCP([O])(=O)O + hydrogen atom ([H])	116.6
C-H	N#C[CH]P(=O)(O)O + hydrogen atom ([H])	95.1
C-P	[CH2]C#N + O=[P](O)O	82.1

NC(=O)CP(=O)(O)O

bond	radicals formed	enthalpy of homolysis (kcal/mol)
O-P	NC(=O)C[P](=O)O + hydroxyl radical ([OH])	121.8
N-H	[NH]C(=O)CP(=O)(O)O + hydrogen atom ([H])	115.5
O-H	NC(=O)CP([O])(=O)O + hydrogen atom ([H])	115.1
C-N	amino radical ([NH2]) + O=[C]CP(=O)(O)O	103.5
C-H	NC(=O)[CH]P(=O)(O)O + hydrogen atom ([H])	97.8
C-P	[CH2]C(N)=O + O=[P](O)O	92.0
C-C	N[C]=O + [CH2]P(=O)(O)O	90.7

NCCP(=O)(O)O

bond	radicals formed	enthalpy of homolysis (kcal/mol)
O-P	NCC[P](=O)O + hydroxyl radical ([OH])	124.7
O-H	NCCP([O])(=O)O + hydrogen atom ([H])	114.3
N-H	[NH]CCP(=O)(O)O + hydrogen atom ([H])	101.0
C-H	NC[CH]P(=O)(O)O + hydrogen atom ([H])	100.1
C-P	[CH2]CN + O=[P](O)O	97.0
C-H	N[CH]CP(=O)(O)O + hydrogen atom ([H])	94.0
C-N	amino radical ([NH2]) + [CH2]CP(=O)(O)O	89.7
C-C	[CH2]N + [CH2]P(=O)(O)O	87.3